## Heats of reaction (computed, isolated molecules, 298.15 K, from a machine-learned potential, ±0.9 kcal/mol)

reaction: type, heat of reaction (kcal/mol)
NS(=O)(=O)C1Cc2nonc2CC1F + ClCl ⇌ NS(=O)(=O)C1C(F)Cc2nonc2C1Cl + Cl: chlorination of a saturated carbon, -23.1
NS(=O)(=O)C1Cc2nonc2CC1F + ClCl ⇌ NS(=O)(=O)C1Cc2nonc2C(Cl)C1F + Cl: chlorination of a saturated carbon, -25.4
NS(=O)(=O)C1NCCS1 + ClCl ⇌ NS(=O)(=O)C1(Cl)NCCS1 + Cl: chlorination of a saturated carbon, -28.6
NS(=O)(=O)C1NCCS1 + OO ⇌ NS(=O)(=O)C1NCCS1=O + O: oxidation of the sulfur atom with hydrogen peroxide, -49.3
NS(=O)(=O)C1NCCS1 + ClCl ⇌ NS(=O)(=O)C1NCC(Cl)S1 + Cl: chlorination of a saturated carbon, -30.1
NS(=O)(=O)C1NCNC2CNCCCCC21 + ClCl ⇌ NS(=O)(=O)C1NCNC2CNCCCC(Cl)C21 + Cl: chlorination of a saturated carbon, -23.6
NS(=O)(=O)C1NCNC2CNCCCCC21 + ClCl ⇌ NS(=O)(=O)C1NCNC2CNCCC(Cl)CC21 + Cl: chlorination of a saturated carbon, -30.0
NS(=O)(=O)C1OCC(Nc2ccc3ccccc3c2)O1 + O[N+](=O)[O-] ⇌ NS(=O)(=O)C1OCC(Nc2cc([N+](=O)[O-])c3ccccc3c2)O1 + O: nitration of the aromatic ring with nitric acid, -26.3
NS(=O)(=O)C1OCC(Nc2ccc3ccccc3c2)O1 + ClCl ⇌ NS(=O)(=O)C1OCC(Nc2ccc3ccc(Cl)cc3c2)O1 + Cl: chlorination of the aromatic ring, -29.9
NS(=O)(=O)C1OCC(Nc2ccc3ccccc3c2)O1 + ClCl ⇌ NS(=O)(=O)C1OCC(Cl)(Nc2ccc3ccccc3c2)O1 + Cl: chlorination of a saturated carbon, -25.9
NS(=O)(=O)C1OCC(Nc2ccc3ccccc3c2)O1 + ClCl ⇌ NS(=O)(=O)C1(Cl)OCC(Nc2ccc3ccccc3c2)O1 + Cl: chlorination of a saturated carbon, -27.6
NS(=O)(=O)C1OCC(Nc2ccc3ccccc3c2)O1 + ClCl ⇌ NS(=O)(=O)C1OCC(Nc2ccc3c(Cl)cccc3c2)O1 + Cl: chlorination of the aromatic ring, -29.1
NS(=O)(=O)C1OCC(Nc2ccc3ccccc3c2)O1 + O[N+](=O)[O-] ⇌ NS(=O)(=O)C1OCC(Nc2ccc3ccc([N+](=O)[O-])cc3c2)O1 + O: nitration of the aromatic ring with nitric acid, -31.0